Molecules relaxed and distorted: calculated positions (Å); atoms in the order of the SMILES, hydrogens last

**C=CC[C@](C)(O)OC**

Relaxed:
atom x y z
C1 1.786 0.076 2.443
C2 0.550 -0.047 1.955
C3 0.196 -0.966 0.829
C4 -0.068 -0.195 -0.466
C5 -0.350 -1.128 -1.627
O6 1.058 0.563 -0.834
O7 -1.167 0.644 -0.166
C8 -1.609 1.463 -1.234
H9 2.599 -0.529 2.062
H10 2.012 0.770 3.240
H11 -0.247 0.572 2.348
H12 1.011 -1.665 0.645
H13 -0.704 -1.535 1.068
H14 0.467 -1.837 -1.729
H15 -0.427 -0.567 -2.555
H16 -1.278 -1.670 -1.453
H17 1.381 0.997 -0.037
H18 -2.290 2.189 -0.800
H19 -0.775 1.982 -1.704
H20 -2.146 0.883 -1.987

100.6 kcal/mol higher:
atom x y z
C1 1.784 -0.088 2.439
C2 0.393 -0.012 2.082
C3 0.069 -0.861 0.865
C4 -0.015 -0.281 -0.406
C5 -0.366 -1.148 -1.531
O6 1.092 0.523 -0.843
O7 -1.197 0.809 -0.199
C8 -1.595 1.581 -1.281
H9 2.675 -0.390 2.124
H10 2.054 0.743 3.240
H11 -0.201 0.578 2.395
H12 0.983 -1.665 0.587
H13 -0.686 -1.459 1.184
H14 0.477 -1.814 -1.766
H15 -0.359 -0.676 -2.672
H16 -1.229 -1.774 -1.428
H17 1.354 0.980 -0.072
H18 -2.224 2.190 -0.829
H19 -0.762 2.033 -1.698
H20 -2.140 0.919 -2.047

**C=C[C@H](Br)O/C=C/C(N)=O**

74.5 kcal/mol higher:
atom x y z
C1 -0.583 0.362 -3.628
C2 -1.373 0.259 -2.551
C3 -1.022 0.369 -1.122
Br4 -2.021 1.663 -0.115
O5 0.320 0.469 -0.945
C6 1.071 0.086 0.082
C7 0.493 -0.041 1.329
C8 1.386 -0.564 2.531
N9 0.695 -0.862 3.630
O10 2.747 -0.498 2.316
H11 0.612 0.590 -3.290
H12 -0.901 0.346 -4.651
H13 -2.451 0.188 -2.613
H14 -1.192 -0.709 -0.540
H15 2.001 0.284 0.000
H16 -0.665 -0.110 1.322
H17 1.265 -0.905 4.449
H18 -0.223 -0.853 3.764

Relaxed:
atom x y z
C1 -0.570 0.419 -3.556
C2 -1.396 0.259 -2.525
C3 -0.957 0.246 -1.105
Br4 -1.955 1.682 -0.157
O5 0.407 0.443 -1.012
C6 1.023 0.146 0.157
C7 0.461 -0.224 1.310
C8 1.364 -0.503 2.452
N9 0.720 -0.817 3.612
O10 2.579 -0.478 2.372
H11 0.490 0.562 -3.411
H12 -0.951 0.412 -4.565
H13 -2.459 0.122 -2.669
H14 -1.263 -0.657 -0.579
H15 2.096 0.244 0.075
H16 -0.608 -0.292 1.449
H17 1.282 -0.901 4.439
H18 -0.265 -0.665 3.714

**CC(C)[C@H](CCl)N=O**

73.5 kcal/mol higher:
atom x y z
C1 -1.632 -0.782 -0.380
C2 -0.593 0.285 -0.119
C3 -0.825 0.761 1.251
C4 0.869 -0.262 -0.335
C5 1.814 0.825 -0.134
Cl6 3.544 0.222 -0.227
N7 0.862 -0.523 -1.673
O8 1.165 -1.671 -2.035
H9 -1.551 -1.210 -1.501
H10 -1.581 -1.862 0.081
H11 -2.707 -0.426 -0.180
H12 -0.893 1.085 -0.728
H13 -0.733 -0.192 1.938
H14 -1.965 0.941 1.564
H15 -0.416 1.507 1.579
H16 0.999 -1.280 0.286
H17 1.755 1.745 -0.552
H18 1.866 1.091 1.075

Relaxed:
atom x y z
C1 -1.630 -0.899 -0.460
C2 -0.654 0.215 -0.092
C3 -0.889 0.656 1.351
C4 0.793 -0.251 -0.303
C5 1.804 0.828 0.022
Cl6 3.471 0.234 -0.209
N7 0.944 -0.541 -1.757
O8 1.124 -1.706 -2.007
H9 -1.523 -1.215 -1.495
H10 -1.470 -1.770 0.177
H11 -2.656 -0.560 -0.315
H12 -0.825 1.066 -0.756
H13 -0.620 -0.142 2.045
H14 -1.944 0.883 1.499
H15 -0.322 1.545 1.616
H16 0.996 -1.165 0.261
H17 1.673 1.685 -0.633
H18 1.727 1.139 1.057

**CS(=O)(=O)/C=N\OC(=O)CC(N)=O**

114.0 kcal/mol higher:
atom x y z
C1 1.983 0.317 -1.097
S2 0.572 0.804 -1.962
O3 -0.314 -0.132 -2.326
O4 1.233 1.509 -3.281
C5 0.043 2.162 -1.040
N6 -0.538 2.060 0.175
O7 -0.656 0.798 0.582
C8 -1.125 0.577 1.817
O9 -1.401 1.481 2.578
C10 -1.204 -0.900 2.108
C11 -0.343 -1.662 1.242
N12 -1.045 -2.297 0.125
O13 0.819 -1.838 1.301
H14 2.574 1.079 -0.836
H15 1.613 -0.286 -0.291
H16 2.469 -0.388 -1.859
H17 0.037 3.167 -1.493
H18 -2.060 -1.117 2.003
H19 -0.613 -0.995 3.126
H20 -1.820 -2.078 -0.062
H21 -0.518 -2.663 -0.648

Relaxed:
atom x y z
C1 1.996 0.271 -1.136
S2 0.644 0.892 -2.076
O3 -0.340 -0.135 -2.229
O4 1.160 1.581 -3.218
C5 -0.038 2.207 -1.054
N6 -0.560 2.115 0.103
O7 -0.555 0.783 0.529
C8 -1.009 0.620 1.821
O9 -1.289 1.504 2.563
C10 -1.113 -0.861 2.106
C11 -0.301 -1.699 1.136
N12 -1.001 -2.304 0.146
O13 0.903 -1.815 1.266
H14 2.656 1.100 -0.893
H15 1.639 -0.246 -0.251
H16 2.502 -0.421 -1.807
H17 -0.006 3.190 -1.504
H18 -2.174 -1.114 2.087
H19 -0.741 -1.026 3.113
H20 -1.916 -1.966 -0.088
H21 -0.458 -2.675 -0.616

**Nc1ccc(/C=C\C=C\[C@H]2CO2)cc1**

Relaxed:
atom x y z
N1 -1.217 1.015 -4.611
C2 -0.593 1.105 -3.366
C3 -1.309 0.869 -2.191
C4 -0.703 1.012 -0.952
C5 0.638 1.393 -0.839
C6 1.311 1.564 0.453
C7 1.161 0.808 1.559
C8 0.378 -0.406 1.673
C9 0.166 -1.039 2.837
C10 -0.586 -2.296 2.938
C11 -0.351 -3.239 4.035
O12 -1.500 -2.397 4.046
C13 1.334 1.663 -2.023
C14 0.739 1.514 -3.265
H15 -0.588 0.842 -5.378
H16 -2.007 0.392 -4.636
H17 -2.353 0.590 -2.251
H18 -1.290 0.856 -0.058
H19 2.012 2.389 0.510
H20 1.707 1.104 2.449
H21 -0.025 -0.836 0.763
H22 0.542 -0.625 3.767
H23 -0.981 -2.691 2.009
H24 -0.552 -4.292 3.883
H25 0.399 -2.999 4.779
H26 2.366 1.985 -1.966
H27 1.303 1.723 -4.164

31.9 kcal/mol higher:
atom x y z
N1 -1.217 1.015 -4.611
C2 -0.593 1.105 -3.366
C3 -1.309 0.869 -2.191
C4 -0.703 1.012 -0.952
C5 0.638 1.393 -0.839
C6 1.311 1.564 0.453
C7 1.161 0.808 1.559
C8 0.378 -0.406 1.673
C9 0.166 -1.039 2.837
C10 -0.586 -2.296 2.938
C11 -0.351 -3.239 4.035
O12 -1.500 -2.397 4.046
C13 1.127 1.599 -2.034
C14 0.739 1.514 -3.265
H15 -0.588 0.842 -5.378
H16 -2.007 0.392 -4.636
H17 -2.353 0.590 -2.251
H18 -1.290 0.856 -0.058
H19 2.012 2.389 0.510
H20 1.707 1.104 2.449
H21 -0.025 -0.836 0.763
H22 0.542 -0.625 3.767
H23 -0.981 -2.691 2.009
H24 -0.552 -4.292 3.883
H25 0.399 -2.999 4.779
H26 2.366 1.985 -1.966
H27 1.303 1.723 -4.164

**C=C(C)CP(C)(C)=O**

Relaxed:
atom x y z
C1 1.059 0.145 -2.225
C2 0.658 0.866 -1.175
C3 1.459 2.003 -0.617
C4 -0.631 0.552 -0.464
P5 -0.359 -0.346 1.094
C6 0.255 -1.961 0.593
C7 -2.023 -0.648 1.715
O8 0.518 0.355 2.054
H9 1.995 0.359 -2.722
H10 0.461 -0.669 -2.613
H11 1.673 1.831 0.438
H12 2.392 2.128 -1.162
H13 0.891 2.933 -0.684
H14 -1.158 1.472 -0.199
H15 -1.289 -0.050 -1.094
H16 -0.424 -2.451 -0.104
H17 0.373 -2.579 1.482
H18 1.227 -1.835 0.119
H19 -1.957 -1.257 2.614
H20 -2.478 0.306 1.975
H21 -2.642 -1.157 0.977

21.6 kcal/mol higher:
atom x y z
C1 1.025 0.159 -2.255
C2 0.631 0.848 -1.199
C3 1.480 1.990 -0.585
C4 -0.616 0.557 -0.499
P5 -0.349 -0.344 1.065
C6 0.234 -1.997 0.661
C7 -2.065 -0.626 1.719
O8 0.567 0.441 2.081
H9 1.955 0.410 -2.644
H10 0.457 -0.666 -2.653
H11 1.689 1.798 0.416
H12 2.262 2.093 -1.244
H13 0.830 2.895 -0.643
H14 -1.193 1.450 -0.173
H15 -1.221 0.000 -1.075
H16 -0.393 -2.431 -0.142
H17 0.384 -2.602 1.511
H18 1.249 -1.756 0.208
H19 -1.983 -1.202 2.646
H20 -2.532 0.352 1.942
H21 -2.646 -1.197 0.930